Bonds broken and formed (computed, gas phase, 298.15 K, bond dissociation enthalpies in kJ/mol, ±3 kJ/mol)

CS(=O)(=O)c1cccc(C=CCF)c1 + methane, C -> CCF + C=Cc1cccc(S(C)(=O)=O)c1
Broken: C-C in CS(=O)(=O)c1cccc(C=CCF)c1 428, C-H in methane, C 438
Formed: C-C in CCF 388, C-H in C=Cc1cccc(S(C)(=O)=O)c1 465
ΔH = 866 - 853 = 13 kJ/mol